# Computed electron affinities of radicals (isolated molecules, 298.15 K, from a machine-learned potential, ±0.02 eV)

radical: anion; electron affinity (eV)
CN(C)C1CCCCC1[NH]: CN(C)C1CCCCC1[NH-]; 0.982
COC(=O)[C]1CCCCC1C(=O)O: COC(=O)[C-]1CCCCC1C(=O)O; 2.264
COC(=O)C1CCCC[C]1C(=O)O: COC(=O)C1CCCC[C-]1C(=O)O; 1.837
COC(=O)C1CCCCC1C([O])=O: COC(=O)C1CCCCC1C(=O)[O-]; 3.654
COC(=O)[C]1CCCCC1C(C)(C)C: COC(=O)[C-]1CCCCC1C(C)(C)C; 1.508
COC(=O)[C]1CCCCC1C(C)C: COC(=O)[C-]1CCCCC1C(C)C; 1.628
COC(=O)[C]1CCCCC1C=O: COC(=O)[C-]1CCCCC1C=O; 1.814
COC(=O)C1CCCC[C]1C=O: COC(=O)C1CCCC[C-]1C=O; 1.919
COC(=O)[C]1CCCCC1Cc1ccccc1: COC(=O)[C-]1CCCCC1Cc1ccccc1; 1.572